Relaxed molecules, calculated positions (Å). Atoms in the order of the SMILES, hydrogens last

## CN(C=O)CS(C)(=O)=O

atom x y z
C1 -1.07 -1.42 1.28
N2 -0.92 -0.61 0.09
C3 -1.00 -1.14 -1.16
O4 -0.85 -0.50 -2.19
C5 -0.70 0.80 0.22
S6 1.02 1.24 0.49
C7 1.81 0.84 -1.03
O8 1.54 0.37 1.51
O9 1.05 2.66 0.67
H10 -0.18 -1.35 1.90
H11 -1.23 -2.45 0.99
H12 -1.93 -1.08 1.86
H13 -1.23 -2.21 -1.15
H14 -1.21 1.20 1.10
H15 -1.03 1.32 -0.67
H16 1.71 -0.22 -1.22
H17 2.86 1.11 -0.89
H18 1.36 1.42 -1.83

Angles: C1–N2–C3 122°, C1–N2–C5 119°, C3–N2–C5 118°, N2–C3–O4 124°, N2–C5–S6 114°, C5–S6–C7 104°, C5–S6–O8 108°, C5–S6–O9 106°, C7–S6–O8 108°, C7–S6–O9 109°, O8–S6–O9 120°

## O=C[C@@H]1CS1

atom x y z
O1 -1.68 -1.76 -0.11
C2 -1.09 -0.77 0.25
C3 -0.01 -0.13 -0.54
C4 1.03 0.62 0.21
S5 -0.16 1.68 -0.62
H6 -1.33 -0.26 1.20
H7 0.25 -0.62 -1.47
H8 0.97 0.61 1.29
H9 2.03 0.62 -0.21

Angles: O1–C2–C3 123°, C2–C3–C4 117°, C2–C3–S5 113°, C4–C3–S5 65°, C3–C4–S5 66°, C3–S5–C4 49°